A distorted molecule: calculated forces (eV/Å, ±0.009) and positions (Å); atoms in the order of the SMILES, hydrogens last

**O=[N+]([O-])c1ccc([C@@H]2O[C@@H]2CCO)cc1**

Energy above the relaxed shape: 4.952 eV

26
forces, positions
O -1.880 1.582 6.107 -3.069 -2.411 2.817
N 0.469 -1.534 -5.257 -2.802 -2.820 1.781
O -0.532 -0.701 0.385 -3.367 -3.703 1.143
C 5.599 -0.784 -5.111 -1.795 -2.159 1.070
C -3.529 3.116 6.239 -0.910 -1.245 1.594
C -2.628 -10.305 -7.937 0.066 -0.444 1.071
C -2.419 2.650 2.628 0.473 -1.027 -0.341
C 1.437 -2.832 1.682 1.500 -0.207 -1.079
O -2.780 -1.029 -3.746 2.476 0.666 -0.185
C -1.168 0.842 3.584 1.477 1.130 -1.523
C 4.321 3.313 -3.321 0.310 2.039 -1.012
C -1.957 -3.522 0.667 1.080 3.377 -0.310
O 0.358 1.293 -1.497 1.459 2.895 1.017
C 1.040 3.477 6.668 -0.320 -2.073 -0.984
C -1.733 0.482 0.659 -1.330 -2.650 -0.226
H 1.762 -0.508 -2.269 -1.408 -0.920 2.667
H 3.593 6.370 2.980 0.508 0.343 1.314
H 0.969 0.563 -0.363 1.977 -0.977 -1.678
H -0.067 0.504 -0.114 2.113 1.371 -2.353
H -0.239 -0.306 0.891 -0.068 2.446 -1.992
H -0.446 -0.706 0.825 -0.472 1.643 -0.433
H 0.054 -0.430 0.588 1.840 3.798 -0.987
H -0.099 0.657 0.262 0.273 4.067 -0.171
H -0.258 -0.013 -0.013 2.156 2.241 0.863
H 0.661 -1.453 -4.238 -0.122 -2.203 -1.940
H -0.530 -0.726 -0.301 -1.914 -3.393 -0.702